Enthalpies of isomers of C13H13NO2 (computed, isolated molecules, 298.15 K, ±3 kJ/mol)

{"isomer": "C=CC[C@@H]1C(=O)NC(=O)[C@H]1c1ccccc1", "delta_h_relative_to_the_lowest_isomer_listed_kj_per_mol": 0.0}
{"isomer": "Nc1ccc([C@@H](O)/C=C/c2ccco2)cc1", "delta_h_relative_to_the_lowest_isomer_listed_kj_per_mol": 149.9}